# Calculated reaction enthalpies from bond strengths (isolated molecules, 298.15 K, bond dissociation enthalpies in kJ/mol, ±2 kJ/mol)

CCC(C)(C)C(F)F + Br → CCBr + CC(C)C(F)F; broken C-C in CCC(C)(C)C(F)F 360.9, Br-H in Br 364.7; formed C-Br in CCBr 296.5, C-H in CC(C)C(F)F 410.6; ΔH 725.6 - 707.1 = 18.5 kJ/mol

CCC(C)(C)CC(=O)O + ClCl → CC(C)(CCl)CC(=O)O + CCl; broken C-C in CCC(C)(C)CC(=O)O 375.4, Cl-Cl in ClCl 242.0; formed C-Cl in CC(C)(CCl)CC(=O)O 364.3, C-Cl in CCl 349.7; ΔH 617.4 - 714.0 = -96.6 kJ/mol